Relaxed molecules, computed positions (Å). Atoms in no particular order

Positions:
H1 1.709 1.145 4.340
H2 2.155 -1.720 2.408
O3 0.742 -0.986 -0.796
H4 -2.325 -1.784 -4.014
H5 -3.438 -0.904 -2.951
H6 0.299 0.095 4.174
C7 1.970 2.083 1.123
C8 -0.231 -0.015 -0.432
H9 -0.947 0.104 -4.331
N10 -1.370 -0.749 -2.474
C11 2.544 -0.819 1.929
H12 2.818 -1.069 0.905
H13 -1.962 -1.251 -0.550
H14 1.223 2.877 1.063
H15 0.170 1.814 3.796
H16 -2.276 0.446 -0.961
H17 0.439 -1.323 -1.652
H18 -1.971 1.118 -3.295
H19 -0.105 -1.903 1.212
H20 2.824 2.478 1.676
C21 -1.562 -0.384 -1.076
H22 2.305 1.855 0.110
H23 -0.237 0.949 -2.957
C24 0.825 0.943 3.733
H25 3.444 -0.524 2.469
H26 -2.651 -2.394 -2.388
C27 -2.510 -1.493 -2.981
H28 -1.104 0.712 1.364
Si29 1.288 0.559 1.966
C30 -0.308 0.014 1.085
C31 -1.123 0.419 -3.304
O32 -0.722 -1.267 1.590
H33 0.088 0.977 -0.778

Bonds of each atom but hydrogen, with their lengths:
O3: C8 1.422, H17 0.969
C7: H14 1.092, H20 1.091, H22 1.091, Si29 1.870
C8: O3 1.422, C21 1.524, C30 1.519, H33 1.098
N10: C21 1.458, C27 1.453, C31 1.454
C11: H2 1.092, H12 1.089, H25 1.090, Si29 1.865
C21: C8 1.524, N10 1.458, H13 1.090, H16 1.101
C24: H1 1.091, H6 1.091, H15 1.092, Si29 1.867
C27: H4 1.089, H5 1.100, N10 1.453, H26 1.088
Si29: C7 1.870, C11 1.865, C24 1.867, C30 1.903
C30: C8 1.519, H28 1.095, Si29 1.903, O32 1.438
C31: H9 1.089, N10 1.454, H18 1.099, H23 1.089
O32: H19 0.963, C30 1.438

C8 [C@H]: H33, O3, C30 anticlockwise seen from C21
C30 [C@@H]: H28, O32, Si29 clockwise seen from C8

SMILES: CN(C)C[C@H](O)[C@@H](O)[Si](C)(C)C

Atoms in the order of the SMILES: C31, N10, C27, C21, C8, O3, C30, O32, Si29, C24, C7, C11

---

Positions:
H1 -2.899 1.337 0.872
C2 0.246 0.835 -0.496
H3 3.513 1.719 -0.851
O4 -3.417 -1.487 2.774
C5 2.694 -0.205 -1.347
C6 -2.524 -0.712 2.532
N7 4.970 -1.176 -2.122
H8 1.606 -2.001 -1.786
C9 -1.987 0.796 0.652
C10 -1.906 -0.619 1.157
H11 -0.565 -1.077 -1.057
H12 -3.187 -2.002 0.814
C13 -1.030 1.416 -0.047
C14 2.621 1.111 -0.883
C15 0.329 -0.474 -0.985
C16 3.953 -0.741 -1.778
O17 -2.542 -1.516 0.280
H18 -1.191 2.454 -0.315
H19 1.342 2.642 -0.115
C20 1.401 1.622 -0.471
H21 -0.849 -0.893 1.276
C22 1.545 -0.993 -1.405
H23 -2.119 -0.037 3.302

Bonds of each atom but hydrogen, with their lengths:
C2: C13 1.472, C15 1.400, C20 1.398
O4: C6 1.207
C5: C14 1.397, C16 1.435, C22 1.394
C6: O4 1.207, C10 1.510, H23 1.101
N7: C16 1.158
C9: H1 1.083, C10 1.505, C13 1.337
C10: C6 1.510, C9 1.505, O17 1.406, H21 1.098
C13: C2 1.472, C9 1.337, H18 1.084
C14: H3 1.080, C5 1.397, C20 1.385
C15: C2 1.400, H11 1.081, C22 1.387
C16: C5 1.435, N7 1.158
O17: C10 1.406, H12 0.968
C20: C2 1.398, C14 1.385, H19 1.082
C22: C5 1.394, H8 1.079, C15 1.387

Double bonds: O4=C6, C9=C13
Triple bond: N7#C16
Aromatic bonds: C2:C15, C2:C20, C5:C14, C5:C22, C14:C20, C15:C22

C10 [C@H]: H21, O17, C6 anticlockwise seen from C9
C13=C9 Z: C2 and C10 on the same side

SMILES: N#Cc1ccc(/C=C\[C@H](O)C=O)cc1

Atoms in the order of the SMILES: N7, C16, C5, C14, C20, C2, C13, C9, C10, O17, C6, O4, C15, C22